Proton affinities (calculated, isolated molecules, 298.15 K, machine-learned potential, ±2 kJ/mol)

**COC(=O)OCBr**

ion formed,atom,proton affinity (kJ/mol)
COC(=[OH+])OCBr,O,804
COC(=O)[OH+]CBr,O,713
C[OH+]C(=O)OCBr,O,712

**COC(=O)OCC(C)=O**

ion formed,atom,proton affinity (kJ/mol)
COC(=[OH+])OCC(C)=O,O,852

**COC(=O)OCC(C)C**

ion formed,atom,proton affinity (kJ/mol)
COC(=[OH+])OCC(C)C,O,845
COC(=O)[OH+]CC(C)C,O,762
C[OH+]C(=O)OCC(C)C,O,749